Conformers of N#CCC(=N)OCCC(=O)O (computed, gas phase, atoms numbered as in the SMILES, hydrogens last, ±0.4 kJ/mol)

conformer	shape	relative energy (kJ/mol)
1	C2-C3-C4-N5 -2°; C3-C4-O6-C7 176°; C4-O6-C7-C8 -176°; O6-C7-C8-C9 68°; C7-C8-C9-O10 19°	0.0
2	C2-C3-C4-N5 -2°; C3-C4-O6-C7 178°; C4-O6-C7-C8 74°; O6-C7-C8-C9 -134°; C7-C8-C9-O10 -122°; hydrogen bond O11-H···N5 1.84 Å	4.7
3	C2-C3-C4-N5 -122°; C3-C4-O6-C7 178°; C4-O6-C7-C8 -178°; O6-C7-C8-C9 69°; C7-C8-C9-O10 21°	7.2
4	C2-C3-C4-N5 -116°; C3-C4-O6-C7 -179°; C4-O6-C7-C8 79°; O6-C7-C8-C9 174°; C7-C8-C9-O10 -1°	8.9
5	C2-C3-C4-N5 -111°; C3-C4-O6-C7 -174°; C4-O6-C7-C8 80°; O6-C7-C8-C9 66°; C7-C8-C9-O10 30°	9.2